Enthalpies of homolysis, computed (isolated molecules, 298.15 K, some bonds left out, machine-learned potential, ±0.5 kcal/mol)

**O=C(O)C1CCN(Cl)CC1**

{"bond": "O-H", "radicals_formed": "[O]C(=O)C1CCN(Cl)CC1 + [H] (hydrogen atom)", "enthalpy_of_homolysis_kcal_per_mol": 109.5}
{"bond": "C-O", "radicals_formed": "O=[C]C1CCN(Cl)CC1 + [OH] (hydroxyl radical)", "enthalpy_of_homolysis_kcal_per_mol": 109.5}
{"bond": "C-H", "radicals_formed": "O=C(O)C1[CH]CN(Cl)CC1 + [H] (hydrogen atom)", "enthalpy_of_homolysis_kcal_per_mol": 100.9}
{"bond": "C-C", "radicals_formed": "O=[C]O + ClN1CC[CH]CC1", "enthalpy_of_homolysis_kcal_per_mol": 91.7}
{"bond": "C-H", "radicals_formed": "O=C(O)[C]1CCN(Cl)CC1 + [H] (hydrogen atom)", "enthalpy_of_homolysis_kcal_per_mol": 91.2}
{"bond": "Cl-N", "radicals_formed": "O=C(O)C1CC[N]CC1 + [Cl] (chlorine atom)", "enthalpy_of_homolysis_kcal_per_mol": 59.5}

**ClC1CC(Cl)S1**

{"bond": "C-H", "radicals_formed": "ClC1[CH]C(Cl)S1 + [H] (hydrogen atom)", "enthalpy_of_homolysis_kcal_per_mol": 99.1}
{"bond": "C-H", "radicals_formed": "Cl[C]1CC(Cl)S1 + [H] (hydrogen atom)", "enthalpy_of_homolysis_kcal_per_mol": 93.2}
{"bond": "C-Cl", "radicals_formed": "[Cl] (chlorine atom) + ClC1C[CH]S1", "enthalpy_of_homolysis_kcal_per_mol": 78.5}

**CCC(N)C(=O)OCOC(C)=O**

{"bond": "C-H", "radicals_formed": "CCC(N)C(=O)O[CH]OC(C)=O + [H] (hydrogen atom)", "enthalpy_of_homolysis_kcal_per_mol": 102.0}
{"bond": "N-H", "radicals_formed": "CCC([NH])C(=O)OCOC(C)=O + [H] (hydrogen atom)", "enthalpy_of_homolysis_kcal_per_mol": 101.4}
{"bond": "C-H", "radicals_formed": "[CH2]CC(N)C(=O)OCOC(C)=O + [H] (hydrogen atom)", "enthalpy_of_homolysis_kcal_per_mol": 101.2}
{"bond": "C-H", "radicals_formed": "C[CH]C(N)C(=O)OCOC(C)=O + [H] (hydrogen atom)", "enthalpy_of_homolysis_kcal_per_mol": 98.9}
{"bond": "C-H", "radicals_formed": "[CH2]C(=O)OCOC(=O)C(N)CC + [H] (hydrogen atom)", "enthalpy_of_homolysis_kcal_per_mol": 98.6}
{"bond": "C-O", "radicals_formed": "CCC(N)C(=O)OC[O] + C[C]=O (acetyl radical)", "enthalpy_of_homolysis_kcal_per_mol": 96.5}
{"bond": "C-O", "radicals_formed": "CCC(N)[C]=O + CC(=O)OC[O]", "enthalpy_of_homolysis_kcal_per_mol": 95.9}
{"bond": "C-C", "radicals_formed": "CCC(N)C(=O)OCO[C]=O + [CH3] (methyl radical)", "enthalpy_of_homolysis_kcal_per_mol": 95.1}
{"bond": "C-C", "radicals_formed": "[CH3] (methyl radical) + [CH2]C(N)C(=O)OCOC(C)=O", "enthalpy_of_homolysis_kcal_per_mol": 90.3}
{"bond": "C-O", "radicals_formed": "[CH2]OC(=O)C(N)CC + CC([O])=O", "enthalpy_of_homolysis_kcal_per_mol": 89.7}
{"bond": "C-C", "radicals_formed": "CC[CH]N + CC(=O)OCO[C]=O", "enthalpy_of_homolysis_kcal_per_mol": 87.3}
{"bond": "C-N", "radicals_formed": "CC[CH]C(=O)OCOC(C)=O + [NH2] (amino radical)", "enthalpy_of_homolysis_kcal_per_mol": 80.3}
{"bond": "C-H", "radicals_formed": "CC[C](N)C(=O)OCOC(C)=O + [H] (hydrogen atom)", "enthalpy_of_homolysis_kcal_per_mol": 78.2}
{"bond": "C-C", "radicals_formed": "[CH2]C (ethyl radical) + CC(=O)OCOC(=O)[CH]N", "enthalpy_of_homolysis_kcal_per_mol": 69.6}

**CC(=O)NC1CCC(C2CC2)C1**

{"bond": "C-H", "radicals_formed": "CC(=O)NC1CCC(C2[CH]C2)C1 + [H] (hydrogen atom)", "enthalpy_of_homolysis_kcal_per_mol": 108.7}
{"bond": "N-H", "radicals_formed": "CC(=O)[N]C1CCC(C2CC2)C1 + [H] (hydrogen atom)", "enthalpy_of_homolysis_kcal_per_mol": 106.3}
{"bond": "C-H", "radicals_formed": "CC(=O)NC1CCC([C]2CC2)C1 + [H] (hydrogen atom)", "enthalpy_of_homolysis_kcal_per_mol": 105.2}
{"bond": "C-H", "radicals_formed": "[CH2]C(=O)NC1CCC(C2CC2)C1 + [H] (hydrogen atom)", "enthalpy_of_homolysis_kcal_per_mol": 98.3}
{"bond": "C-H", "radicals_formed": "CC(=O)NC1[CH]C(C2CC2)CC1 + [H] (hydrogen atom)", "enthalpy_of_homolysis_kcal_per_mol": 97.3}
{"bond": "C-N", "radicals_formed": "C[C]=O (acetyl radical) + [NH]C1CCC(C2CC2)C1", "enthalpy_of_homolysis_kcal_per_mol": 96.7}
{"bond": "C-H", "radicals_formed": "CC(=O)NC1[CH]CC(C2CC2)C1 + [H] (hydrogen atom)", "enthalpy_of_homolysis_kcal_per_mol": 96.7}
{"bond": "C-H", "radicals_formed": "CC(=O)NC1C[CH]C(C2CC2)C1 + [H] (hydrogen atom)", "enthalpy_of_homolysis_kcal_per_mol": 96.4}
{"bond": "C-C", "radicals_formed": "CC(=O)NC1C[CH]CC1 + [CH]1CC1", "enthalpy_of_homolysis_kcal_per_mol": 95.0}
{"bond": "C-N", "radicals_formed": "CC([NH])=O + [CH]1CCC(C2CC2)C1", "enthalpy_of_homolysis_kcal_per_mol": 93.5}
{"bond": "C-H", "radicals_formed": "CC(=O)NC1CC[C](C2CC2)C1 + [H] (hydrogen atom)", "enthalpy_of_homolysis_kcal_per_mol": 92.7}
{"bond": "C-H", "radicals_formed": "CC(=O)N[C]1CCC(C2CC2)C1 + [H] (hydrogen atom)", "enthalpy_of_homolysis_kcal_per_mol": 91.8}
{"bond": "C-C", "radicals_formed": "[CH3] (methyl radical) + O=[C]NC1CCC(C2CC2)C1", "enthalpy_of_homolysis_kcal_per_mol": 87.9}

**CC(C)(C)CC(O)C(O)Oc1ccccc1**

{"bond": "C-H", "radicals_formed": "CC(C)(C)CC(O)C(O)Oc1cc[c]cc1 + [H] (hydrogen atom)", "enthalpy_of_homolysis_kcal_per_mol": 113.6}
{"bond": "C-H", "radicals_formed": "CC(C)(C)CC(O)C(O)Oc1[c]cccc1 + [H] (hydrogen atom)", "enthalpy_of_homolysis_kcal_per_mol": 113.4}
{"bond": "C-H", "radicals_formed": "CC(C)(C)CC(O)C(O)Oc1c[c]ccc1 + [H] (hydrogen atom)", "enthalpy_of_homolysis_kcal_per_mol": 112.5}
{"bond": "O-H", "radicals_formed": "CC(C)(C)CC(O)C([O])Oc1ccccc1 + [H] (hydrogen atom)", "enthalpy_of_homolysis_kcal_per_mol": 107.1}
{"bond": "O-H", "radicals_formed": "CC(C)(C)CC([O])C(O)Oc1ccccc1 + [H] (hydrogen atom)", "enthalpy_of_homolysis_kcal_per_mol": 106.8}
{"bond": "C-O", "radicals_formed": "CC(C)(C)CC(O)[CH]Oc1ccccc1 + [OH] (hydroxyl radical)", "enthalpy_of_homolysis_kcal_per_mol": 102.0}
{"bond": "C-H", "radicals_formed": "[CH2]C(C)(C)CC(O)C(O)Oc1ccccc1 + [H] (hydrogen atom)", "enthalpy_of_homolysis_kcal_per_mol": 101.7}
{"bond": "C-O", "radicals_formed": "CC(C)(C)CC(O)C([O])O + [c]1ccccc1 (phenyl radical)", "enthalpy_of_homolysis_kcal_per_mol": 100.3}
{"bond": "C-H", "radicals_formed": "CC(C)(C)[CH]C(O)C(O)Oc1ccccc1 + [H] (hydrogen atom)", "enthalpy_of_homolysis_kcal_per_mol": 99.3}
{"bond": "C-H", "radicals_formed": "CC(C)(C)CC(O)[C](O)Oc1ccccc1 + [H] (hydrogen atom)", "enthalpy_of_homolysis_kcal_per_mol": 99.3}
{"bond": "C-O", "radicals_formed": "CC(C)(C)C[CH]C(O)Oc1ccccc1 + [OH] (hydroxyl radical)", "enthalpy_of_homolysis_kcal_per_mol": 97.3}
{"bond": "C-H", "radicals_formed": "CC(C)(C)C[C](O)C(O)Oc1ccccc1 + [H] (hydrogen atom)", "enthalpy_of_homolysis_kcal_per_mol": 94.7}
{"bond": "C-C", "radicals_formed": "CC(C)(C)C[CH]O + O[CH]Oc1ccccc1", "enthalpy_of_homolysis_kcal_per_mol": 87.7}
{"bond": "C-C", "radicals_formed": "[CH2]C(C)(C)C + O[CH]C(O)Oc1ccccc1", "enthalpy_of_homolysis_kcal_per_mol": 87.6}
{"bond": "C-C", "radicals_formed": "[CH3] (methyl radical) + C[C](C)CC(O)C(O)Oc1ccccc1", "enthalpy_of_homolysis_kcal_per_mol": 86.5}
{"bond": "C-C", "radicals_formed": "C[C](C)C (tert-butyl radical) + [CH2]C(O)C(O)Oc1ccccc1", "enthalpy_of_homolysis_kcal_per_mol": 86.3}
{"bond": "C-O", "radicals_formed": "CC(C)(C)CC(O)[CH]O + [O]c1ccccc1 (phenoxy radical)", "enthalpy_of_homolysis_kcal_per_mol": 71.4}

**COC(=O)CC(C)(C)F**

{"bond": "C-F", "radicals_formed": "COC(=O)C[C](C)C + [F] (fluorine atom)", "enthalpy_of_homolysis_kcal_per_mol": 115.7}
{"bond": "C-H", "radicals_formed": "[CH2]C(C)(F)CC(=O)OC + [H] (hydrogen atom)", "enthalpy_of_homolysis_kcal_per_mol": 103.6}
{"bond": "C-O", "radicals_formed": "C[O] (methoxy radical) + CC(C)(F)C[C]=O", "enthalpy_of_homolysis_kcal_per_mol": 100.5}
{"bond": "C-H", "radicals_formed": "[CH2]OC(=O)CC(C)(C)F + [H] (hydrogen atom)", "enthalpy_of_homolysis_kcal_per_mol": 99.5}
{"bond": "C-H", "radicals_formed": "COC(=O)[CH]C(C)(C)F + [H] (hydrogen atom)", "enthalpy_of_homolysis_kcal_per_mol": 95.9}
{"bond": "C-C", "radicals_formed": "CO[C]=O + [CH2]C(C)(C)F", "enthalpy_of_homolysis_kcal_per_mol": 94.5}
{"bond": "C-C", "radicals_formed": "COC(=O)C[C](C)F + [CH3] (methyl radical)", "enthalpy_of_homolysis_kcal_per_mol": 91.7}
{"bond": "C-O", "radicals_formed": "[CH3] (methyl radical) + CC(C)(F)CC([O])=O", "enthalpy_of_homolysis_kcal_per_mol": 88.2}
{"bond": "C-C", "radicals_formed": "[CH2]C(=O)OC + C[C](C)F", "enthalpy_of_homolysis_kcal_per_mol": 86.0}

**C=C(C)CC(C)O**

{"bond": "C-H", "radicals_formed": "[CH]=C(C)CC(C)O + [H] (hydrogen atom)", "enthalpy_of_homolysis_kcal_per_mol": 112.1}
{"bond": "O-H", "radicals_formed": "C=C(C)CC(C)[O] + [H] (hydrogen atom)", "enthalpy_of_homolysis_kcal_per_mol": 107.4}
{"bond": "C-H", "radicals_formed": "[CH2]C(O)CC(=C)C + [H] (hydrogen atom)", "enthalpy_of_homolysis_kcal_per_mol": 102.8}
{"bond": "C-C", "radicals_formed": "C=[C]C + [CH2]C(C)O", "enthalpy_of_homolysis_kcal_per_mol": 100.3}
{"bond": "C-C", "radicals_formed": "C=[C]CC(C)O + [CH3] (methyl radical)", "enthalpy_of_homolysis_kcal_per_mol": 99.3}
{"bond": "C-O", "radicals_formed": "C=C(C)C[CH]C + [OH] (hydroxyl radical)", "enthalpy_of_homolysis_kcal_per_mol": 97.0}
{"bond": "C-H", "radicals_formed": "C=C(C)C[C](C)O + [H] (hydrogen atom)", "enthalpy_of_homolysis_kcal_per_mol": 93.4}
{"bond": "C-H", "radicals_formed": "C=C(C)[CH]C(C)O + [H] (hydrogen atom)", "enthalpy_of_homolysis_kcal_per_mol": 89.3}
{"bond": "C-H", "radicals_formed": "[CH2]C(=C)CC(C)O + [H] (hydrogen atom)", "enthalpy_of_homolysis_kcal_per_mol": 88.6}
{"bond": "C-C", "radicals_formed": "C=C(C)C[CH]O + [CH3] (methyl radical)", "enthalpy_of_homolysis_kcal_per_mol": 86.8}
{"bond": "C-C", "radicals_formed": "[CH2]C(=C)C + C[CH]O", "enthalpy_of_homolysis_kcal_per_mol": 74.6}

**CC(=O)NC1CCC(=O)C(C(F)(F)F)C1**

{"bond": "C-F", "radicals_formed": "CC(=O)NC1CCC(=O)C([C](F)F)C1 + [F] (fluorine atom)", "enthalpy_of_homolysis_kcal_per_mol": 126.4}
{"bond": "N-H", "radicals_formed": "CC(=O)[N]C1CCC(=O)C(C(F)(F)F)C1 + [H] (hydrogen atom)", "enthalpy_of_homolysis_kcal_per_mol": 107.2}
{"bond": "C-H", "radicals_formed": "CC(=O)NC1[CH]C(C(F)(F)F)C(=O)CC1 + [H] (hydrogen atom)", "enthalpy_of_homolysis_kcal_per_mol": 99.9}
{"bond": "C-H", "radicals_formed": "CC(=O)NC1[CH]CC(=O)C(C(F)(F)F)C1 + [H] (hydrogen atom)", "enthalpy_of_homolysis_kcal_per_mol": 99.6}
{"bond": "C-H", "radicals_formed": "[CH2]C(=O)NC1CCC(=O)C(C(F)(F)F)C1 + [H] (hydrogen atom)", "enthalpy_of_homolysis_kcal_per_mol": 98.5}
{"bond": "C-N", "radicals_formed": "C[C]=O (acetyl radical) + [NH]C1CCC(=O)C(C(F)(F)F)C1", "enthalpy_of_homolysis_kcal_per_mol": 96.3}
{"bond": "C-N", "radicals_formed": "CC([NH])=O + O=C1CC[CH]CC1C(F)(F)F", "enthalpy_of_homolysis_kcal_per_mol": 95.9}
{"bond": "C-H", "radicals_formed": "CC(=O)N[C]1CCC(=O)C(C(F)(F)F)C1 + [H] (hydrogen atom)", "enthalpy_of_homolysis_kcal_per_mol": 95.5}
{"bond": "C-H", "radicals_formed": "CC(=O)NC1CCC(=O)[C](C(F)(F)F)C1 + [H] (hydrogen atom)", "enthalpy_of_homolysis_kcal_per_mol": 94.1}
{"bond": "C-H", "radicals_formed": "CC(=O)NC1C[CH]C(=O)C(C(F)(F)F)C1 + [H] (hydrogen atom)", "enthalpy_of_homolysis_kcal_per_mol": 92.1}
{"bond": "C-C", "radicals_formed": "[CH3] (methyl radical) + O=[C]NC1CCC(=O)C(C(F)(F)F)C1", "enthalpy_of_homolysis_kcal_per_mol": 89.1}
{"bond": "C-C", "radicals_formed": "CC(=O)NC1C[CH]C(=O)CC1 + F[C](F)F", "enthalpy_of_homolysis_kcal_per_mol": 88.4}